Bond dissociation enthalpies, computed (isolated molecules, 298.15 K, ±2 kJ/mol):

O=C=C(CC1CC1)c1cccs1:

bond,radicals formed,bond dissociation enthalpy (kJ/mol)
C-H,O=C=C(CC1CC1)c1cc[c]s1 + [H],490
C-H,O=C=C(CC1CC1)c1[c]ccs1 + [H],484
C-H,O=C=C(CC1CC1)c1c[c]cs1 + [H],482
C-C,O=C=[C]CC1CC1 + [c]1cccs1,460
C-H,O=C=C(CC1[CH]C1)c1cccs1 + [H],456
C-H,O=C=C(C[C]1CC1)c1cccs1 + [H],445
C-H,O=C=C([CH]C1CC1)c1cccs1 + [H],371
C-C,[CH2]C(=C=O)c1cccs1 + [CH]1CC1,370
C-C,O=C=[C]c1cccs1 + [CH2]C1CC1,320

O=C=C(CC1CO1)C(=O)O:

bond,radicals formed,bond dissociation enthalpy (kJ/mol)
O-H,[O]C(=O)C(=C=O)CC1CO1 + [H],464
C-O,O=[C]C(=C=O)CC1CO1 + [OH],454
C-H,O=C=C(CC1[CH]O1)C(=O)O + [H],437
C-H,O=C=C(C[C]1CO1)C(=O)O + [H],432
C-C,O=C=[C]CC1CO1 + O=[C]O,417
C-C,O=C=[C]C(=O)O + [CH2]C1CO1,406
C-H,O=C=C([CH]C1CO1)C(=O)O + [H],374
C-C,[CH2]C(=C=O)C(=O)O + [CH]1CO1,372

O=C=C(CCCl)c1ccncc1:

bond,radicals formed,bond dissociation enthalpy (kJ/mol)
C-H,O=C=C(CCCl)c1[c]cncc1 + [H],474
C-H,O=C=C(CCCl)c1c[c]ncc1 + [H],449
C-C,O=C=[C]CCCl + [c]1ccncc1,442
C-H,O=C=C(C[CH]Cl)c1ccncc1 + [H],408
C-H,O=C=C([CH]CCl)c1ccncc1 + [H],376
C-C,O=C=[C]c1ccncc1 + [CH2]CCl,365
C-Cl,[CH2]CC(=C=O)c1ccncc1 + [Cl],354
C-C,[CH2]C(=C=O)c1ccncc1 + [CH2]Cl,330

O=C=C(CCO)Cc1ccco1:

bond,radicals formed,bond dissociation enthalpy (kJ/mol)
C-H,O=C=C(CCO)Cc1cc[c]o1 + [H],503
C-H,O=C=C(CCO)Cc1[c]cco1 + [H],502
C-H,O=C=C(CCO)Cc1c[c]co1 + [H],502
O-H,[O]CCC(=C=O)Cc1ccco1 + [H],446
C-C,[CH2]C(=C=O)CCO + [c]1ccco1,424
C-O,[CH2]CC(=C=O)Cc1ccco1 + [OH],403
C-H,O=C=C(C[CH]O)Cc1ccco1 + [H],399
C-C,O=C=[C]Cc1ccco1 + [CH2]CO,392
C-H,O=C=C([CH]CO)Cc1ccco1 + [H],384
C-H,O=C=C([CH]c1ccco1)CCO + [H],327
C-C,[CH2]C(=C=O)Cc1ccco1 + [CH2]O,325
C-C,O=C=[C]CCO + [CH2]c1ccco1,316

O=C=C(CCc1ccccc1)Cc1ccccc1:

bond,radicals formed,bond dissociation enthalpy (kJ/mol)
C-H,O=C=C(CCc1[c]cccc1)Cc1ccccc1 + [H],472
C-H,O=C=C(CCc1ccccc1)Cc1cc[c]cc1 + [H],472
C-H,O=C=C(CCc1cc[c]cc1)Cc1ccccc1 + [H],472
C-H,O=C=C(CCc1ccccc1)Cc1[c]cccc1 + [H],471
C-H,O=C=C(CCc1c[c]ccc1)Cc1ccccc1 + [H],471
C-H,O=C=C(CCc1ccccc1)Cc1c[c]ccc1 + [H],471
C-C,[CH2]CC(=C=O)Cc1ccccc1 + [c]1ccccc1,436
C-C,O=C=[C]Cc1ccccc1 + [CH2]Cc1ccccc1,387
C-C,[CH2]C(=C=O)CCc1ccccc1 + [c]1ccccc1,386
C-H,O=C=C([CH]Cc1ccccc1)Cc1ccccc1 + [H],374
C-H,O=C=C(C[CH]c1ccccc1)Cc1ccccc1 + [H],368
C-H,O=C=C([CH]c1ccccc1)CCc1ccccc1 + [H],341
C-C,O=C=[C]CCc1ccccc1 + [CH2]c1ccccc1,329
C-C,[CH2]C(=C=O)Cc1ccccc1 + [CH2]c1ccccc1,285

O=C=C(CCl)CBr:

bond,radicals formed,bond dissociation enthalpy (kJ/mol)
C-H,O=C=C([CH]Br)CCl + [H],389
C-C,O=C=[C]CCl + [CH2]Br,385
C-H,O=C=C([CH]Cl)CBr + [H],384
C-C,O=C=[C]CBr + [CH2]Cl,378
C-Cl,[CH2]C(=C=O)CBr + [Cl],312
C-Br,[CH2]C(=C=O)CCl + [Br],256

O=C=C(CCl)Oc1ccccc1:

bond,radicals formed,bond dissociation enthalpy (kJ/mol)
C-H,O=C=C(CCl)Oc1cc[c]cc1 + [H],476
C-H,O=C=C(CCl)Oc1[c]cccc1 + [H],474
C-H,O=C=C(CCl)Oc1c[c]ccc1 + [H],471
C-H,O=C=C([CH]Cl)Oc1ccccc1 + [H],373
C-C,O=C=[C]Oc1ccccc1 + [CH2]Cl,343
C-O,[O]C(=C=O)CCl + [c]1ccccc1,285
C-Cl,[CH2]C(=C=O)Oc1ccccc1 + [Cl],263
C-O,O=C=[C]CCl + [O]c1ccccc1,251

O=C=C(CO)c1cccs1:

bond,radicals formed,bond dissociation enthalpy (kJ/mol)
C-H,O=C=C(CO)c1cc[c]s1 + [H],491
C-H,O=C=C(CO)c1[c]ccs1 + [H],485
C-H,O=C=C(CO)c1c[c]cs1 + [H],482
C-C,O=C=[C]CO + [c]1cccs1,460
O-H,[O]CC(=C=O)c1cccs1 + [H],446
C-O,[CH2]C(=C=O)c1cccs1 + [OH],352
C-H,O=C=C([CH]O)c1cccs1 + [H],338
C-C,O=C=[C]c1cccs1 + [CH2]O,319